Proton affinities of CC#CC=NOC(C)=O (computed, isolated molecules, 298.15 K, ±2 kJ/mol)

| ion formed | atom | proton affinity (kJ/mol) |
| --- | --- | --- |
| CC#CC=[NH+]OC(C)=O | N | 888 |